**Bond dissociation enthalpies of C=CN1CCC(c2ccccc2)CC1, calculated (isolated molecules, 298.15 K, machine-learned potential, ±0.03 eV)**

| bond | radicals formed | bond dissociation enthalpy (eV) |
| --- | --- | --- |
| C-H | C=CN1CC[C](c2ccccc2)CC1 + [H] | 3.847 |
| C-H | C=CN1[CH]CC(c2ccccc2)CC1 + [H] | 3.953 |
| C-N | [CH]=C + c1ccc(C2CC[N]CC2)cc1 | 4.215 |
| C-H | C=CN1C[CH]C(c2ccccc2)CC1 + [H] | 4.333 |
| C-C | C=CN1CC[CH]CC1 + [c]1ccccc1 | 4.441 |
| C-H | C=[C]N1CCC(c2ccccc2)CC1 + [H] | 4.640 |
| C-H | C=CN1CCC(c2[c]cccc2)CC1 + [H] | 4.856 |
| C-H | C=CN1CCC(c2c[c]ccc2)CC1 + [H] | 4.875 |
| C-H | C=CN1CCC(c2cc[c]cc2)CC1 + [H] | 4.895 |
| C-H | [CH]=CN1CCC(c2ccccc2)CC1 + [H] | 4.922 |